**Calculated electron affinities of radicals (isolated molecules, 298.15 K, machine-learned potential, ±0.5 kcal/mol)**

radical	anion	electron affinity (kcal/mol)
CSc1cccc([NH])n1	CSc1cccc([NH-])n1	49.1